**Computed conformers (isolated molecules, atoms numbered as in the SMILES, hydrogens last, ±0.4 kJ/mol)**

**CC[C@H](O)/C=C\c1cccs1**

conformer: shape | energy above the lowest (kJ/mol)
- 1: C1-C2-C3-O4 -64°; C2-C3-O4-H18 177°; C2-C3-C5-C6 -104°; C5-C6-C7-C8 31° | 0.00
- 2: C1-C2-C3-O4 -171°; C2-C3-O4-H18 -175°; C2-C3-C5-C6 -121°; C5-C6-C7-C8 37° | 1.95
- 3: C1-C2-C3-O4 -172°; C2-C3-O4-H18 -150°; C2-C3-C5-C6 -151°; C5-C6-C7-C8 -23° | 2.47
- 4: C1-C2-C3-O4 -59°; C2-C3-O4-H18 -145°; C2-C3-C5-C6 -153°; C5-C6-C7-C8 -23° | 2.55

**CC/C=C/[C@H](O)Br**

- 1: C1-C2-C3-C4 -116°; C3-C4-C5-O6 -6°; C4-C5-O6-H16 -53° | 0.00
- 2: C1-C2-C3-C4 1°; C3-C4-C5-O6 -6°; C4-C5-O6-H16 -53° | 0.03
- 3: C1-C2-C3-C4 121°; C3-C4-C5-O6 -6°; C4-C5-O6-H16 -53° | 0.23
- 4: C1-C2-C3-C4 119°; C3-C4-C5-O6 -131°; C4-C5-O6-H16 -178° | 0.32
- 5: C1-C2-C3-C4 1°; C3-C4-C5-O6 -120°; C4-C5-O6-H16 -51° | 2.06

**CC/C=C\[C@H](O)Br**

- 1: C1-C2-C3-C4 -112°; C3-C4-C5-O6 -155°; C4-C5-O6-H16 179° | 0.00
- 2: C1-C2-C3-C4 119°; C3-C4-C5-O6 -150°; C4-C5-O6-H16 180° | 1.04
- 3: C1-C2-C3-C4 -112°; C3-C4-C5-O6 -138°; C4-C5-O6-H16 -49° | 2.66
- 4: C1-C2-C3-C4 -136°; C3-C4-C5-O6 -17°; C4-C5-O6-H16 -52° | 10.70
- 5: C1-C2-C3-C4 7°; C3-C4-C5-O6 -149°; C4-C5-O6-H16 -180° | 11.87

**CC/C=C/[C@H](O)[C@@H]1CO1**

- 1: C1-C2-C3-C4 -119°; C3-C4-C5-O6 -118°; C4-C5-O6-H18 -78°; C4-C5-C7-C8 153°; hydrogen bond O6-H···O9 2.21 Å | 0.00
- 2: C1-C2-C3-C4 119°; C3-C4-C5-O6 -2°; C4-C5-O6-H18 -77°; C4-C5-C7-C8 156°; hydrogen bond O6-H···O9 2.22 Å | 0.09
- 3: C1-C2-C3-C4 -1°; C3-C4-C5-O6 -119°; C4-C5-O6-H18 -77°; C4-C5-C7-C8 153°; hydrogen bond O6-H···O9 2.21 Å | 0.12
- 4: C1-C2-C3-C4 118°; C3-C4-C5-O6 4°; C4-C5-O6-H18 -177°; C4-C5-C7-C8 -99° | 1.03
- 5: C1-C2-C3-C4 118°; C3-C4-C5-O6 -127°; C4-C5-O6-H18 -173°; C4-C5-C7-C8 -104° | 1.82

**CC/C=C\[C@H](O)[C@@H]1CO1**

- 1: C1-C2-C3-C4 -107°; C3-C4-C5-O6 -150°; C4-C5-O6-H18 -175°; C4-C5-C7-C8 -105° | 0.00
- 2: C1-C2-C3-C4 120°; C3-C4-C5-O6 -121°; C4-C5-O6-H18 -74°; C4-C5-C7-C8 151°; hydrogen bond O6-H···O9 2.25 Å | 0.31
- 3: C1-C2-C3-C4 -113°; C3-C4-C5-O6 -122°; C4-C5-O6-H18 -73°; C4-C5-C7-C8 150°; hydrogen bond O6-H···O9 2.26 Å | 0.63
- 4: C1-C2-C3-C4 124°; C3-C4-C5-O6 -142°; C4-C5-O6-H18 -174°; C4-C5-C7-C8 -105° | 0.76
- 5: C1-C2-C3-C4 -104°; C3-C4-C5-O6 41°; C4-C5-O6-H18 -177°; C4-C5-C7-C8 -102° | 5.87

**CC/C=C/[C@H](O)C=O**

- 1: C1-C2-C3-C4 -119°; C3-C4-C5-O6 -129°; C4-C5-O6-H17 -124°; C4-C5-C7-O8 122°; hydrogen bond O6-H···O8 2.04 Å | 0.00
- 2: C1-C2-C3-C4 0°; C3-C4-C5-O6 -129°; C4-C5-O6-H17 -124°; C4-C5-C7-O8 122°; hydrogen bond O6-H···O8 2.04 Å | 0.08
- 3: C1-C2-C3-C4 -1°; C3-C4-C5-O6 6°; C4-C5-O6-H17 -123°; C4-C5-C7-O8 125°; hydrogen bond O6-H···O8 2.03 Å | 1.10
- 4: C1-C2-C3-C4 118°; C3-C4-C5-O6 6°; C4-C5-O6-H17 -123°; C4-C5-C7-O8 125°; hydrogen bond O6-H···O8 2.04 Å | 1.17
- 5: C1-C2-C3-C4 -119°; C3-C4-C5-O6 108°; C4-C5-O6-H17 -115°; C4-C5-C7-O8 119°; hydrogen bond O6-H···O8 2.06 Å | 8.60